Calculated conformers (gas phase, atoms numbered as in the SMILES, hydrogens last, ±0.4 kJ/mol):

C[C@H](O)[C@H](O)[SiH3]

conformer	shape	energy above the lowest (kJ/mol)
1	C1-C2-O3-H11 42°; C1-C2-C4-O5 63°; C2-C4-O5-H13 50°	0.0
2	C1-C2-O3-H11 -173°; C1-C2-C4-O5 -176°; C2-C4-O5-H13 72°	1.0
3	C1-C2-O3-H11 167°; C1-C2-C4-O5 63°; C2-C4-O5-H13 42°; hydrogen bond O5-H···O3 2.25 Å	1.2
4	C1-C2-O3-H11 -175°; C1-C2-C4-O5 -178°; C2-C4-O5-H13 -175°	1.3
5	C1-C2-O3-H11 -83°; C1-C2-C4-O5 70°; C2-C4-O5-H13 -79°; hydrogen bond O3-H···O5 2.24 Å	4.0

C[C@H](O)[C@@H](O)[SiH3]

conformer	shape	energy above the lowest (kJ/mol)
1	C1-C2-O3-H11 72°; C1-C2-C4-O5 177°; C2-C4-O5-H13 -45°; hydrogen bond O5-H···O3 2.17 Å	0.0
2	C1-C2-O3-H11 -49°; C1-C2-C4-O5 175°; C2-C4-O5-H13 -38°; hydrogen bond O5-H···O3 2.17 Å	0.2
3	C1-C2-O3-H11 47°; C1-C2-C4-O5 56°; C2-C4-O5-H13 56°	2.8
4	C1-C2-O3-H11 158°; C1-C2-C4-O5 170°; C2-C4-O5-H13 -72°	4.2
5	C1-C2-O3-H11 -44°; C1-C2-C4-O5 57°; C2-C4-O5-H13 84°	7.5

O=C(Nc1cnc(O)nc1)c1cnnc2c1CC2

conformer	shape	energy above the lowest (kJ/mol)
1	O1-C2-N3-C4 1°; C2-N3-C4-C5 175°; N6-C7-O8-H21 -180°; O1-C2-C11-C12 -5°	0.0
2	O1-C2-N3-C4 1°; C2-N3-C4-C5 -7°; N6-C7-O8-H21 180°; O1-C2-C11-C12 -5°	2.2
3	O1-C2-N3-C4 -2°; C2-N3-C4-C5 -165°; N6-C7-O8-H21 -180°; O1-C2-C11-C12 -158°	3.1
4	O1-C2-N3-C4 -2°; C2-N3-C4-C5 -164°; N6-C7-O8-H21 0°; O1-C2-C11-C12 -159°	4.6
5	O1-C2-N3-C4 -163°; C2-N3-C4-C5 -136°; N6-C7-O8-H21 -180°; O1-C2-C11-C12 32°	11.6

C#C\C=C/C=C/C=C/C#C

conformer	shape	energy above the lowest (kJ/mol)
1	C3-C4-C5-C6 180°; C5-C6-C7-C8 -180°	0.0
2	C3-C4-C5-C6 180°; C5-C6-C7-C8 21°	13.4
3	C3-C4-C5-C6 -4°; C5-C6-C7-C8 -180°	14.0

C#C\C=C/C=C/C=C\C#C

conformer	shape	energy above the lowest (kJ/mol)
1	C3-C4-C5-C6 180°; C5-C6-C7-C8 180°	0.0
2	C3-C4-C5-C6 0°; C5-C6-C7-C8 180°	14.0

F[C@H]1CC[C@H]1Br

conformer	shape	energy above the lowest (kJ/mol)
1	differs in other angles	0.0
2	differs in other angles	2.5